# Conformers, calculated (isolated molecules, atoms numbered as in the SMILES, hydrogens last, machine-learned potential, ±0.4 kJ/mol)

## C=C/C=C(\C(C)=O)C(=O)[C@@H]1CO1

conformer: shape | ΔE (kJ/mol)
1: C1-C2-C3-C4 178°; C3-C4-C5-C6 -92°; C3-C4-C8-O9 7°; C4-C8-C10-C11 47° | 0.0
2: C1-C2-C3-C4 -179°; C3-C4-C5-C6 -140°; C3-C4-C8-O9 38°; C4-C8-C10-C11 56° | 4.9
3: C1-C2-C3-C4 178°; C3-C4-C5-C6 -134°; C3-C4-C8-O9 177°; C4-C8-C10-C11 141° | 8.3
4: C1-C2-C3-C4 179°; C3-C4-C5-C6 144°; C3-C4-C8-O9 162°; C4-C8-C10-C11 152° | 8.4
5: C1-C2-C3-C4 -178°; C3-C4-C5-C6 57°; C3-C4-C8-O9 27°; C4-C8-C10-C11 75° | 9.8

## O[C@@H]([C@@H]1CCCSCC1)N(Cc1csnc1F)c1cnc[nH]1

1: H23-O1-C2-C3 55°; O1-C2-C3-C4 -179°; O1-C2-N10-C11 72°; C2-N10-C11-C12 68°; N10-C11-C12-C13 -115°; hydrogen bond N22-H···O1 2.25 Å | 0.0
2: H23-O1-C2-C3 -40°; O1-C2-C3-C4 -60°; O1-C2-N10-C11 -72°; C2-N10-C11-C12 83°; N10-C11-C12-C13 85°; hydrogen bond N22-H···O1 2.16 Å | 0.9
3: H23-O1-C2-C3 168°; O1-C2-C3-C4 69°; O1-C2-N10-C11 155°; C2-N10-C11-C12 68°; N10-C11-C12-C13 64°; hydrogen bond N22-H···O1 2.13 Å | 9.0
4: H23-O1-C2-C3 -60°; O1-C2-C3-C4 -157°; O1-C2-N10-C11 40°; C2-N10-C11-C12 -94°; N10-C11-C12-C13 117° | 12.0
5: H23-O1-C2-C3 -56°; O1-C2-C3-C4 44°; O1-C2-N10-C11 63°; C2-N10-C11-C12 165°; N10-C11-C12-C13 96° | 12.6